## Computed reaction enthalpies from bond strengths (isolated molecules, 298.15 K, bond dissociation enthalpies in kcal/mol, ±0.5 kcal/mol)

O=C(O)C1CC1 + CCl -> CC1CC1 + O=C(O)Cl: ΔH 5.2 kcal/mol
  broken: C-C in O=C(O)C1CC1 104.2, C-Cl in CCl 83.6
  formed: C-C in CC1CC1 98.5, C-Cl in O=C(O)Cl 84.1

O=C(O)C1CC1F + O -> OC1CC1F + O=CO: ΔH 21.4 kcal/mol
  broken: C-C in O=C(O)C1CC1F 102.9, O-H in O 118.6
  formed: C-O in OC1CC1F 101.7, C-H in O=CO 98.4

O=CC1CC1 + Br -> O=CC1(Br)CC1 + [H][H]: ΔH 14.7 kcal/mol
  broken: C-H in O=CC1CC1 104.6, Br-H in Br 87.2
  formed: C-Br in O=CC1(Br)CC1 73.0, H-H in [H][H] 104.1

O=CC1CC1CCl + CCl -> CC(=O)C1CC1CCl + Cl: ΔH -15.4 kcal/mol
  broken: C-H in O=CC1CC1CCl 90.1, C-Cl in CCl 83.6
  formed: C-C in CC(=O)C1CC1CCl 86.1, H-Cl in Cl 103.0